Computed electron affinities of radicals (gas phase, 298.15 K, ±0.5 kcal/mol)

radical,anion,electron affinity (kcal/mol)
Cc1nccnc1N[NH],Cc1nccnc1N[NH-],22.5
Cc1nccnc1[N]N,Cc1nccnc1[N-]N,37.7
Cc1nccc(N[O])n1,Cc1nccc(N[O-])n1,40.3
Cc1ncnc(N[O])n1,Cc1ncnc(N[O-])n1,44.3
Cc1ncc(F)cc1[NH],Cc1ncc(F)cc1[NH-],49.0
Cc1nccc([N]O)n1,Cc1nccc([N-]O)n1,52.6
Cc1ncnc([N]O)n1,Cc1ncnc([N-]O)n1,60.2
Cc1ncn(C[O])n1,Cc1ncn(C[O-])n1,69.0
Cc1ncc(C([NH])=O)s1,Cc1ncc(C([NH-])=O)s1,75.4